Computed conformers (gas phase, atoms numbered as in the SMILES, hydrogens last, ±0.4 kJ/mol):

N#Cc1ccc([C@@H]2CC[C@H](C(N)=O)C2=O)cc1:

{"conformer": "1", "shape": "C5-C6-C7-C8 -177°; C9-C10-C11-N12 -174°; C10-C11-N12-H26 18°; hydrogen bond N12-H···O15 2.19 Å", "delta_e_kj_per_mol": 0.0}
{"conformer": "2", "shape": "C5-C6-C7-C8 -175°; C9-C10-C11-N12 -171°; C10-C11-N12-H26 21°; hydrogen bond N12-H···O15 2.10 Å", "delta_e_kj_per_mol": 3.1}
{"conformer": "3", "shape": "C5-C6-C7-C8 -176°; C9-C10-C11-N12 -172°; C10-C11-N12-H26 172°; hydrogen bond N12-H···O15 2.11 Å", "delta_e_kj_per_mol": 3.1}
{"conformer": "4", "shape": "C5-C6-C7-C8 10°; C9-C10-C11-N12 -170°; C10-C11-N12-H26 21°; hydrogen bond N12-H···O15 2.09 Å", "delta_e_kj_per_mol": 3.2}
{"conformer": "5", "shape": "C5-C6-C7-C8 80°; C9-C10-C11-N12 -178°; C10-C11-N12-H26 171°; hydrogen bond N12-H···O15 2.17 Å", "delta_e_kj_per_mol": 4.4}

CC(=O)Nc1cccc2cc(C(C)(C)C)[nH]c12:

{"conformer": "1", "shape": "C1-C2-N4-C5 176°; C2-N4-C5-C6 -155°; C10-C11-C12-C13 0°; hydrogen bond N16-H···O3 1.86 Å", "delta_e_kj_per_mol": 0.0}
{"conformer": "2", "shape": "C1-C2-N4-C5 1°; C2-N4-C5-C6 101°; C10-C11-C12-C13 -120°", "delta_e_kj_per_mol": 17.5}
{"conformer": "3", "shape": "C1-C2-N4-C5 -177°; C2-N4-C5-C6 30°; C10-C11-C12-C13 117°", "delta_e_kj_per_mol": 25.0}

C[Si](C)(C)/C=C/C(=O)CBr:

{"conformer": "1", "shape": "C1-Si2-C5-C6 120°; C5-C6-C7-O8 -1°; C6-C7-C9-Br10 -62°", "delta_e_kj_per_mol": 0.0}
{"conformer": "2", "shape": "C1-Si2-C5-C6 117°; C5-C6-C7-O8 -177°; C6-C7-C9-Br10 74°", "delta_e_kj_per_mol": 0.1}
{"conformer": "3", "shape": "C1-Si2-C5-C6 66°; C5-C6-C7-O8 -2°; C6-C7-C9-Br10 63°", "delta_e_kj_per_mol": 4.7}
{"conformer": "4", "shape": "C1-Si2-C5-C6 62°; C5-C6-C7-O8 -178°; C6-C7-C9-Br10 75°", "delta_e_kj_per_mol": 4.8}
{"conformer": "5", "shape": "C1-Si2-C5-C6 -180°; C5-C6-C7-O8 180°; C6-C7-C9-Br10 180°", "delta_e_kj_per_mol": 10.6}

C[Si](C)(C)/C=C\C(=O)CBr:

{"conformer": "1", "shape": "C1-Si2-C5-C6 66°; C5-C6-C7-O8 -1°; C6-C7-C9-Br10 -64°", "delta_e_kj_per_mol": 0.0}
{"conformer": "2", "shape": "C1-Si2-C5-C6 59°; C5-C6-C7-O8 4°; C6-C7-C9-Br10 65°", "delta_e_kj_per_mol": 0.0}
{"conformer": "3", "shape": "C1-Si2-C5-C6 65°; C5-C6-C7-O8 -2°; C6-C7-C9-Br10 -179°", "delta_e_kj_per_mol": 5.3}